**Dissociation curves (computed, gas phase, molecules kept rigid in the shapes that they have in contact, zero with the same shapes far apart, from a machine-learned potential, ±0.1 kcal/mol)**

FC(F)F (fluoroform) and CS(C)=O (dimethyl sulfoxide), C···O

distance (Å),energy (kcal/mol)
2.65,-3.2
2.85,-6.1
3.05,-6.7
3.25,-6.4
3.45,-5.6
3.75,-4.5
4.05,-3.4
4.55,-2.2
5.05,-1.5
6.05,-0.7
7.05,-0.4
9.05,-0.2

CS (methanethiol) and N#Cc1ccccc1 (benzonitrile), S···C

distance (Å),energy (kcal/mol)
3.43,-2.8
3.63,-4.0
3.83,-4.3
4.03,-4.1
4.23,-3.7
4.53,-3.0
4.83,-2.4
5.33,-1.6
5.83,-1.1
6.83,-0.5
7.83,-0.3
9.83,-0.1

[SiH3]c1cc[nH]n1 and C#C (acetylene), N···C

distance (Å),energy (kcal/mol)
2.72,-2.0
2.92,-4.4
3.12,-4.9
3.32,-4.6
3.52,-4.0
3.82,-3.0
4.12,-2.2
4.62,-1.4
5.12,-0.8
6.12,-0.4
7.12,-0.2
9.12,-0.1

O=C(O)N[SiH3] and CBr (bromomethane), H···Br

distance (Å),energy (kcal/mol)
2.20,-2.2
2.40,-5.2
2.60,-5.8
2.80,-5.5
3.00,-4.8
3.30,-3.7
3.60,-2.7
4.10,-1.7
4.60,-1.1
5.60,-0.5
6.60,-0.3
8.60,-0.1